# Reaction enthalpies from bond strengths (calculated, isolated molecules, 298.15 K, bond dissociation enthalpies in kJ/mol, machine-learned potential, ±2 kJ/mol)

CN(C)C=CC(F)(F)F + chloromethane (CCl) → fluoromethane (CF) + CN(C)C=CC(F)(F)Cl: ΔH 61 kJ/mol
  broken: F-C in CN(C)C=CC(F)(F)F 498, C-Cl in chloromethane (CCl) 350
  formed: F-C in fluoromethane (CF) 461, C-Cl in CN(C)C=CC(F)(F)Cl 326